Conformers, calculated (isolated molecules, atoms numbered as in the SMILES, hydrogens last, ±0.1 kcal/mol)

NC[C@H]1CCC[C@H](CN)N1

conformer,shape,relative energy (kcal/mol)
1,H11-N1-C2-C3 71°; N1-C2-C3-C4 -61°; C6-C7-C8-N9 177°; C7-C8-N9-H25 170°; C2 on C3 equatorial; C8 on C7 axial,0.00
2,H11-N1-C2-C3 49°; N1-C2-C3-C4 174°; C6-C7-C8-N9 174°; C7-C8-N9-H25 169°; C2 on C3 equatorial; C8 on C7 axial,0.41
3,H11-N1-C2-C3 48°; N1-C2-C3-C4 175°; C6-C7-C8-N9 178°; C7-C8-N9-H25 45°; C2 on C3 equatorial; C8 on C7 axial,0.51
4,H11-N1-C2-C3 81°; N1-C2-C3-C4 -174°; C6-C7-C8-N9 66°; C7-C8-N9-H25 -74°; C2 on C3 axial; C8 on C7 equatorial,1.61
5,H11-N1-C2-C3 66°; N1-C2-C3-C4 64°; C6-C7-C8-N9 -60°; C7-C8-N9-H25 72°; C2 on C3 axial; C8 on C7 equatorial,1.68

NC[C@H]1CCC[C@@H](CN)N1

conformer,shape,relative energy (kcal/mol)
1,H11-N1-C2-C3 166°; N1-C2-C3-C4 177°; C6-C7-C8-N9 -66°; C7-C8-N9-H25 173°; C2 on C3 equatorial; C8 on C7 equatorial,0.00
2,H11-N1-C2-C3 -44°; N1-C2-C3-C4 -60°; C6-C7-C8-N9 175°; C7-C8-N9-H25 154°; C2 on C3 equatorial; C8 on C7 equatorial,0.30
3,H11-N1-C2-C3 -68°; N1-C2-C3-C4 175°; C6-C7-C8-N9 -175°; C7-C8-N9-H25 -47°; C2 on C3 equatorial; C8 on C7 equatorial,0.52
4,H11-N1-C2-C3 -62°; N1-C2-C3-C4 65°; C6-C7-C8-N9 174°; C7-C8-N9-H25 153°; C2 on C3 equatorial; C8 on C7 equatorial,0.86
5,H11-N1-C2-C3 -62°; N1-C2-C3-C4 65°; C6-C7-C8-N9 61°; C7-C8-N9-H25 -71°; C2 on C3 equatorial; C8 on C7 equatorial,1.24

C/C(=N/O)[C@]1(C)[C@H](F)[C@]1(O)B(O)O

conformer,shape,relative energy (kcal/mol)
1,C2-N3-O4-H17 -177°; C1-C2-C5-C6 86°; C7-C9-O10-H22 -167°; C7-C9-B11-O12 158°; C9-B11-O12-H23 -177°; hydrogen bond O10-H···O12 2.15 Å,0.00
2,C2-N3-O4-H17 178°; C1-C2-C5-C6 -90°; C7-C9-O10-H22 -169°; C7-C9-B11-O12 166°; C9-B11-O12-H23 -177°; hydrogen bond O10-H···O12 2.21 Å,1.46
3,C2-N3-O4-H17 -173°; C1-C2-C5-C6 85°; C7-C9-O10-H22 -76°; C7-C9-B11-O12 160°; C9-B11-O12-H23 8°; hydrogen bond O12-H···O10 2.28 Å,2.52
4,C2-N3-O4-H17 176°; C1-C2-C5-C6 -87°; C7-C9-O10-H22 -136°; C7-C9-B11-O12 138°; C9-B11-O12-H23 -178°; hydrogen bond O10-H···O12 2.10 Å,8.97

C/C(=N/O)[C@]1(C)[C@H](F)[C@@]1(O)B(O)O

conformer,shape,relative energy (kcal/mol)
1,C2-N3-O4-H17 177°; C1-C2-C5-C6 -90°; C7-C9-O10-H22 11°; C7-C9-B11-O12 35°; C9-B11-O12-H23 -178°; hydrogen bond O13-H···O10 2.17 Å,0.00
2,C2-N3-O4-H17 178°; C1-C2-C5-C6 93°; C7-C9-O10-H22 -138°; C7-C9-B11-O12 -165°; C9-B11-O12-H23 179°; hydrogen bond O10-H···O4 2.13 Å,5.14
3,C2-N3-O4-H17 177°; C1-C2-C5-C6 -90°; C7-C9-O10-H22 11°; C7-C9-B11-O12 18°; C9-B11-O12-H23 179°,7.35

C/C(=N/O)[C@]1(C)[C@@H](F)[C@]1(O)B(O)O

conformer,shape,relative energy (kcal/mol)
1,C2-N3-O4-H17 -180°; C1-C2-C5-C6 -83°; C7-C9-O10-H22 -13°; C7-C9-B11-O12 146°; C9-B11-O12-H23 -1°; hydrogen bond O12-H···O10 2.22 Å,0.00
2,C2-N3-O4-H17 177°; C1-C2-C5-C6 96°; C7-C9-O10-H22 -173°; C7-C9-B11-O12 158°; C9-B11-O12-H23 180°; hydrogen bond O10-H···O12 2.27 Å,4.55
3,C2-N3-O4-H17 -180°; C1-C2-C5-C6 -81°; C7-C9-O10-H22 -138°; C7-C9-B11-O12 147°; C9-B11-O12-H23 -176°; hydrogen bond O10-H···O12 2.19 Å,6.83
4,C2-N3-O4-H17 7°; C1-C2-C5-C6 95°; C7-C9-O10-H22 -140°; C7-C9-B11-O12 -25°; C9-B11-O12-H23 -175°; hydrogen bond O10-H···O13 2.20 Å,8.40

C/C(=N\O)[C@]1(C)[C@H](F)[C@@]1(O)B(O)O

conformer,shape,relative energy (kcal/mol)
1,C2-N3-O4-H17 -179°; C1-C2-C5-C6 72°; C7-C9-O10-H22 -91°; C7-C9-B11-O12 -147°; C9-B11-O12-H23 1°; hydrogen bond O10-H···N3 1.93 Å; hydrogen bond O12-H···O10 2.14 Å,0.00
2,C2-N3-O4-H17 -179°; C1-C2-C5-C6 -77°; C7-C9-O10-H22 10°; C7-C9-B11-O12 35°; C9-B11-O12-H23 -178°; hydrogen bond O13-H···O10 2.18 Å,2.08
3,C2-N3-O4-H17 -179°; C1-C2-C5-C6 72°; C7-C9-O10-H22 -89°; C7-C9-B11-O12 -157°; C9-B11-O12-H23 3°; hydrogen bond O10-H···N3 1.93 Å; hydrogen bond O12-H···O10 2.14 Å,5.37
4,C2-N3-O4-H17 -179°; C1-C2-C5-C6 -78°; C7-C9-O10-H22 11°; C7-C9-B11-O12 -163°; C9-B11-O12-H23 179°,9.50